# Effects of one substituent, computed (gas phase, 298.15 K, from a machine-learned potential, ±0.02 eV)

## Loss of water

substituent: molecule | product | reaction enthalpy (eV)
- tert-butyl: CC(C)(C)C(CO)CCN | C=C(CCN)C(C)(C)C + O | 0.229
- 4-fluorophenyl: NCCC(CO)c1ccc(F)cc1 | C=C(CCN)c1ccc(F)cc1 + O | 0.266
- phenoxy: NCCC(CO)Oc1ccccc1 | C=C(CCN)Oc1ccccc1 + O | 0.332
- 4-(trifluoromethyl)phenyl: NCCC(CO)c1ccc(C(F)(F)F)cc1 | C=C(CCN)c1ccc(C(F)(F)F)cc1 + O | 0.352
- fluoro: NCCC(F)CO | C=C(F)CCN + O | 0.352
- carboxymethyl: NCCC(CO)CC(=O)O | C=C(CCN)CC(=O)O + O | 0.385
- 2-oxopropyl: CC(=O)CC(CO)CCN | C=C(CCN)CC(C)=O + O | 0.412
- H: NCCCCO | C=CCCN + O | 0.466

substituent: molecule | product | reaction enthalpy (eV)
- 4-methylphenyl: CC(=O)OC(O)Cc1ccc(C)cc1 | CC(=O)OC=Cc1ccc(C)cc1 + O | 0.737
- 4-pyridyl: CC(=O)OC(O)Cc1ccncc1 | CC(=O)OC=Cc1ccncc1 + O | 0.739
- methyl: CCC(O)OC(C)=O | CC=COC(C)=O + O | 0.805
- acetoxy: CC(=O)OCC(O)OC(C)=O | CC(=O)OC=COC(C)=O + O | 0.843
- carboxymethyl: CC(=O)OC(O)CCC(=O)O | CC(=O)OC=CCC(=O)O + O | 0.858
- H: CC(=O)OC(C)O | C=COC(C)=O + O | 0.903

## Proton affinity

substituent: molecule | product | proton affinity (eV)
- bromo: BrC1CCCCO1 | BrC1CCCC[OH+]1 | 8.183
- fluoro: FC1CCCCO1 | FC1CCCC[OH+]1 | 8.216
- H: C1CCOCC1 | C1CC[OH+]CC1 | 8.572
- carboxy: O=C(O)C1CCCCO1 | O=C(O)C1CCCC[OH+]1 | 8.575
- methyl: CC1CCCCO1 | CC1CCCC[OH+]1 | 8.715
- tert-butyl: CC(C)(C)C1CCCCO1 | CC(C)(C)C1CCCC[OH+]1 | 8.827
- methoxycarbonyl: COC(=O)C1CCCCO1 | COC(=O)C1CCCC[OH+]1 | 8.884
- cyclopropyl: C1CCC(C2CC2)OC1 | C1CCC(C2CC2)[OH+]C1 | 8.906